A relaxed molecule: computed positions (Å); atoms in the order of the SMILES, hydrogens last

N=CCc1ccc(C(F)(F)F)cc1

atom x y z
N1 -3.721 -1.365 -0.346
C2 -3.055 -0.300 -0.144
C3 -2.140 -0.176 1.039
C4 -0.709 -0.013 0.592
C5 -0.050 1.208 0.699
C6 1.262 1.350 0.261
C7 1.921 0.259 -0.292
C8 3.353 0.395 -0.714
F9 4.194 0.131 0.297
F10 3.666 -0.448 -1.705
F11 3.636 1.631 -1.139
C12 1.276 -0.968 -0.408
C13 -0.034 -1.097 0.029
H14 -4.274 -1.283 -1.197
H15 -3.088 0.559 -0.818
H16 -2.257 -1.071 1.647
H17 -2.436 0.691 1.634
H18 -0.562 2.057 1.131
H19 1.767 2.301 0.344
H20 1.793 -1.811 -0.842
H21 -0.544 -2.047 -0.069

Bonds of each atom but hydrogen, with their lengths:
N1: C2 1.272, H14 1.018
C2: N1 1.272, C3 1.501, H15 1.092
C3: C2 1.501, C4 1.508, H16 1.088, H17 1.092
C4: C3 1.508, C5 1.392, C13 1.396
C5: C4 1.392, C6 1.390, H18 1.081
C6: C5 1.390, C7 1.389, H19 1.080
C7: C6 1.389, C8 1.499, C12 1.391
C8: C7 1.499, F9 1.341, F10 1.338, F11 1.337
F9: C8 1.341
F10: C8 1.338
F11: C8 1.337
C12: C7 1.391, C13 1.387, H20 1.080
C13: C4 1.396, C12 1.387, H21 1.083

Double bond: N1=C2
Aromatic bonds: C4:C5, C4:C13, C5:C6, C6:C7, C7:C12, C12:C13